**Calculated enthalpies of isomers of C3H2ClNOS (isolated molecules, 298.15 K, machine-learned potential, ±1.4 kJ/mol)**

isomer: ΔH relative to the lowest isomer listed (kJ/mol)
Sc1cc(Cl)no1: 154
Oc1csc(Cl)n1: 7
Oc1nc(Cl)cs1: 0
Sc1cc(Cl)on1: 153
Sc1nc(Cl)co1: 56